# Geometry, calculated (isolated molecules, Å, at the energy minimum)

22
C8H11NO2
H -3.0924 0.6512 2.1200
H -1.3045 -0.9274 2.5148
H -1.5608 1.5132 1.9522
H -2.0652 -1.3242 0.9686
N -0.1387 -0.2054 -0.5116
C 1.0126 -0.0526 -1.1622
H -1.9068 0.9734 -0.3879
C 0.9101 0.2455 -2.6390
H 3.1616 -0.0372 -1.1017
O -0.3972 0.1066 -3.1281
C 1.0763 -0.5855 1.5066
C 2.2781 -0.4271 0.8242
H -0.9447 -0.1153 -2.3642
C -0.1191 -0.4715 0.8083
C -1.4509 -0.5883 1.4889
H 1.5795 -0.4280 -3.1804
O -2.6357 1.1377 0.2209
H 3.2196 -0.5191 1.3469
C -2.1996 0.7438 1.5040
H 1.0630 -0.7985 2.5656
C 2.2506 -0.1579 -0.5325
H 1.2642 1.2664 -2.8131
SMILES: OCCc1cccc(CO)n1

31
C14H14N2O
H 2.5624 -1.6929 3.4839
N 0.7057 -0.5355 0.1966
O -2.3443 1.2575 -3.5229
C 1.2876 -0.8394 1.2905
C -3.4216 1.6307 -1.3596
H -4.1814 2.0438 -3.3343
C -1.7003 2.8894 -0.0169
C -3.2330 2.0903 -2.8028
C 2.4299 -2.8381 0.3064
H -2.8872 3.1288 -2.8153
H -3.8080 0.6115 -1.3655
H 1.3082 1.9000 1.2038
C 2.7545 -2.3181 2.6191
C -2.1299 1.6904 -0.5926
H 4.4717 -4.9772 1.9355
C -0.4737 2.9615 0.6297
H -0.1447 3.8976 1.0588
C -0.0803 0.6332 0.1617
C 2.1615 -2.0088 1.3967
N 3.5664 -3.3590 2.8161
H -2.3274 3.7690 -0.0851
C 0.3409 1.8377 0.7243
H 1.9807 -2.6176 -0.6513
H 1.1495 -0.2479 2.2013
H -4.1673 2.2710 -0.8848
H -1.6046 -0.3649 -0.9574
C 3.2688 -3.9206 0.4953
C 3.8105 -4.1383 1.7617
C -1.3028 0.5741 -0.5115
H 3.5078 -4.5914 -0.3166
H -1.4996 1.2633 -3.0647
SMILES: OCCc1cccc(/N=C/c2cccnc2)c1

43
C16H23NOS2
C 0.3521 2.3119 2.1405
H -0.3541 -0.4323 -0.7020
C 3.1458 -3.1205 -0.5264
C 1.3606 -3.8974 -4.6373
H -0.1967 -4.4247 -3.2666
H 0.9888 -2.8769 -4.7748
C 0.9227 0.2951 0.7488
C -0.5413 3.5376 2.3422
C 1.2978 -1.5899 -0.7828
H 3.1477 -3.4659 -4.0315
H -5.1580 4.3585 2.3593
H -0.1384 -2.1454 -2.2775
H 0.9619 -4.5143 -5.4405
S -1.7258 0.8092 1.0798
C 2.4904 -1.9538 -0.1490
C 0.8949 -4.4297 -3.2852
S -4.3021 2.3197 1.3986
H 2.9043 -1.3391 0.6366
H 1.3881 2.6387 2.0159
H 3.1421 -4.8545 -1.7989
C -2.0056 3.1558 2.4908
H 1.2293 -5.4622 -3.1808
H -2.1126 2.4622 3.3316
H 0.3145 1.6814 3.0326
C 1.4359 -3.5947 -2.1571
H -0.4331 4.2155 1.4893
H -2.8878 5.0136 1.8610
H 4.0649 -3.3931 -0.0264
C -0.0283 1.4659 0.9305
O 2.7685 -3.9390 -4.7779
H 1.9395 0.6926 0.7000
C -4.3782 3.6585 2.6472
C 2.6321 -3.9418 -1.5220
H 0.8682 -0.3589 1.6303
H -2.2474 3.0074 0.3554
C -2.4984 2.4285 1.2476
H -2.8279 4.8308 3.6177
H -0.2086 4.0850 3.2259
H -4.6314 3.2241 3.6122
H 0.0016 2.0800 0.0253
C 0.7865 -2.4246 -1.7842
N 0.6294 -0.4118 -0.4778
C -2.9919 4.2983 2.6801
SMILES: OCCc1cccc(NC[C@@H]2CC[C@H]3CCS[C@@H]3S2)c1

27
C9H13N3O2
H 0.2377 -2.8702 2.3218
C -0.3323 -0.8230 -0.2816
C -0.2120 -0.9001 3.0287
H -1.3969 -0.6913 -0.1510
H 2.1430 -0.0762 -2.4737
C -1.6471 2.2116 -1.5837
N -0.5456 2.8084 -1.3443
O -0.9090 0.2754 2.6600
H -0.6969 -1.2621 3.9335
H -1.3028 -2.2256 1.7488
O -0.8155 4.1059 -0.8578
H 2.3617 -2.2066 1.2404
H 0.0638 4.4382 -0.6699
H 0.1284 1.0656 -2.8684
C -0.2601 -1.9747 1.9452
C 1.6600 -0.4754 -1.5913
C 0.2886 -0.3026 -1.4131
C 0.4085 -1.5069 0.6830
N -0.4427 0.3501 -2.4317
C 2.3961 -1.1627 -0.6373
H -2.6143 2.6780 -1.4290
N -1.6604 0.9012 -2.0191
H -2.4122 0.6756 -2.6487
C 1.7798 -1.6755 0.4989
H 0.8312 -0.6719 3.2696
H -0.5102 0.6114 1.8521
H 3.4591 -1.2966 -0.7815
SMILES: OCCc1cccc(NN/C=N/O)c1

27
C9H13BO4
H 3.2206 0.3384 0.0063
H 2.7864 -2.6533 -1.8005
H -0.0908 -2.5961 -0.1651
O 1.4601 -1.3255 -0.7140
C 2.0083 1.7590 1.0825
C -2.4879 2.4311 0.5187
H 2.8420 2.3990 1.3355
C 0.7229 2.0893 1.5068
O -2.7465 1.6622 -0.6451
B 1.0253 -3.3890 -1.9111
C 1.1551 -0.2171 0.0197
C 2.2302 0.6119 0.3410
C 0.3966 -2.2104 -1.0660
H -1.7067 2.2621 2.4985
H -3.4230 1.0172 -0.4317
C -0.1297 0.1047 0.4412
H -0.9689 -0.5251 0.1902
H -3.4184 2.8324 0.9294
H 0.5579 2.9853 2.0904
H 0.6764 -5.0382 -2.8597
H -2.3260 0.7537 1.8445
H -1.8767 3.2694 0.1888
C -0.3508 1.2663 1.1868
H -0.3662 -1.6794 -1.6432
O 0.2025 -4.3730 -2.3566
C -1.7462 1.6467 1.5973
O 2.3533 -3.4217 -2.1845
SMILES: OCCc1cccc(OCB(O)O)c1

32
C13H18O
H -2.8891 0.4009 0.5574
C 0.6174 -1.9356 -1.7334
H 0.8118 1.6980 0.8177
H 2.2645 -2.8544 -0.0135
C -1.8525 2.1938 -0.0299
H -1.2099 -0.2557 1.9690
C -1.1854 2.3271 1.3334
H -1.1540 2.4867 -0.8182
C -2.3843 0.7881 -0.3329
C 0.6783 -1.4929 -0.4095
H -2.1609 -0.3125 -2.7605
H 1.5132 -2.2289 1.4433
C -1.3271 -0.1807 -0.7942
C -0.2980 -0.5990 0.0653
H 1.3738 -2.6220 -2.0904
H -0.4302 -1.8683 -3.6048
H 3.7694 -1.2875 1.1184
H 0.4980 -0.5946 2.0477
H -3.1423 0.8549 -1.1137
H 2.5558 -0.0081 1.0328
C 0.0389 1.4453 1.5485
C 2.9355 -0.9046 0.5329
C -0.2542 -0.0606 1.4730
H -1.9228 2.0889 2.1065
H -2.6863 2.8972 -0.0718
C -1.3631 -0.6431 -2.1081
C -0.3948 -1.5157 -2.5836
C 1.8367 -1.9586 0.4374
H -0.9019 3.3701 1.4883
O 3.4716 -0.5759 -0.7362
H 2.7389 -0.3232 -1.3046
H 0.4531 1.6707 2.5335
SMILES: OCCc1cccc2c1CCCCC2